Interaction energies, calculated (gas phase, molecules kept rigid in the shapes that they have in contact, zero with the same shapes far apart, ±0.4 kJ/mol)

C/C=C/CCO and c1cnc[nH]1, H···N:

| distance (Å) | energy (kJ/mol) |
| --- | --- |
| 1.51 | -18.1 |
| 1.71 | -38.5 |
| 1.91 | -43.0 |
| 2.11 | -40.5 |
| 2.31 | -35.5 |
| 2.61 | -27.4 |
| 2.91 | -20.6 |
| 3.41 | -12.6 |
| 3.91 | -7.9 |
| 4.91 | -3.4 |
| 5.91 | -1.6 |
| 7.91 | -0.6 |

O=[N+]([O-])[C@@H](O)S and phenol (Oc1ccccc1), H···O:

| distance (Å) | energy (kJ/mol) |
| --- | --- |
| 1.46 | -21.6 |
| 1.66 | -46.1 |
| 1.86 | -51.4 |
| 2.06 | -48.5 |
| 2.26 | -42.6 |
| 2.56 | -33.0 |
| 2.86 | -24.8 |
| 3.36 | -15.2 |
| 3.86 | -9.6 |
| 4.86 | -4.2 |
| 5.86 | -2.2 |
| 7.86 | -0.8 |

N=CCO and trimethylamine (CN(C)C), H···N:

| distance (Å) | energy (kJ/mol) |
| --- | --- |
| 1.45 | -16.3 |
| 1.65 | -41.4 |
| 1.85 | -46.9 |
| 2.05 | -43.9 |
| 2.25 | -37.9 |
| 2.55 | -28.3 |
| 2.85 | -20.3 |
| 3.35 | -11.4 |
| 3.85 | -6.5 |
| 4.85 | -2.3 |
| 5.85 | -0.9 |
| 7.85 | -0.2 |

CP(C)[C@@H](F)Cl and hydrogen sulfide (S), P···S:

| distance (Å) | energy (kJ/mol) |
| --- | --- |
| 3.55 | -8.7 |
| 3.75 | -13.8 |
| 3.95 | -15.1 |
| 4.15 | -14.4 |
| 4.35 | -12.8 |
| 4.65 | -10.1 |
| 4.95 | -7.6 |
| 5.45 | -4.7 |
| 5.95 | -2.9 |
| 6.95 | -1.2 |
| 7.95 | -0.6 |
| 9.95 | -0.2 |

O=CCCO and methane (C), C···C:

| distance (Å) | energy (kJ/mol) |
| --- | --- |
| 3.11 | -3.0 |
| 3.31 | -6.0 |
| 3.51 | -6.6 |
| 3.71 | -6.2 |
| 3.91 | -5.4 |
| 4.21 | -4.0 |
| 4.51 | -2.9 |
| 5.01 | -1.6 |
| 5.51 | -0.9 |
| 6.51 | -0.4 |
| 7.51 | -0.2 |
| 9.51 | 0.0 |

C=C[C@@H](O)CC and bromomethane (CBr), H···Br:

| distance (Å) | energy (kJ/mol) |
| --- | --- |
| 2.19 | -9.5 |
| 2.39 | -16.6 |
| 2.59 | -18.2 |
| 2.79 | -17.2 |
| 2.99 | -15.2 |
| 3.29 | -11.9 |
| 3.59 | -9.1 |
| 4.09 | -5.6 |
| 4.59 | -3.5 |
| 5.59 | -1.4 |
| 6.59 | -0.6 |
| 8.59 | -0.2 |